Effects of one substituent, calculated (isolated molecules, 298.15 K, ±1.9 kJ/mol)

**Bond dissociation enthalpy**

substituent: molecule, product, bond dissociation enthalpy (kJ/mol)
acetoxy: CC(=O)OCC(O)CC#N, CC(=O)OC[CH]O + [CH2]C#N, 322
methylsulfonyl: CS(=O)(=O)CC(O)CC#N, CS(=O)(=O)C[CH]O + [CH2]C#N, 325
trifluoromethyl: N#CCC(O)CC(F)(F)F, [CH2]C#N + O[CH]CC(F)(F)F, 333
tert-butyl: CC(C)(C)CC(O)CC#N, CC(C)(C)C[CH]O + [CH2]C#N, 333
amino: N#CCC(O)CN, [CH2]C#N + NC[CH]O, 335
acetamido: CC(=O)NCC(O)CC#N, CC(=O)NC[CH]O + [CH2]C#N, 335
carbamoyl: N#CCC(O)CC(N)=O, [CH2]C#N + NC(=O)C[CH]O, 337
carboxy: N#CCC(O)CC(=O)O, [CH2]C#N + O=C(O)C[CH]O, 337
vinyl: C=CCC(O)CC#N, C=CC[CH]O + [CH2]C#N, 338
acetyl: CC(=O)CC(O)CC#N, CC(=O)C[CH]O + [CH2]C#N, 338
isopropyl: CC(C)CC(O)CC#N, CC(C)C[CH]O + [CH2]C#N, 339
phenyl: N#CCC(O)Cc1ccccc1, [CH2]C#N + O[CH]Cc1ccccc1, 341

4-pyridyl: CC(=O)OCC(O)c1ccncc1, CC(=O)OC[C](O)c1ccncc1 + [H], 337
4-chlorophenyl: CC(=O)OCC(O)c1ccc(Cl)cc1, CC(=O)OC[C](O)c1ccc(Cl)cc1 + [H], 338
cyano: CC(=O)OCC(O)C#N, CC(=O)OC[C](O)C#N + [H], 352
chloromethyl: CC(=O)OCC(O)CCl, CC(=O)OC[C](O)CCl + [H], 377
H: CC(=O)OCCO, CC(=O)OC[CH]O + [H], 382
amino: CC(=O)OCC(N)O, CC(=O)OC[C](N)O + [H], 382
2-hydroxyethyl: CC(=O)OCC(O)CCO, CC(=O)OC[C](O)CCO + [H], 384
propargyl: C#CCC(O)COC(C)=O, C#CC[C](O)COC(C)=O + [H], 386
hydroxy: CC(=O)OCC(O)O, CC(=O)OC[C](O)O + [H], 390
methoxy: COC(O)COC(C)=O, CO[C](O)COC(C)=O + [H], 394
acetoxy: CC(=O)OCC(O)OC(C)=O, CC(=O)OC[C](O)OC(C)=O + [H], 409

**Oxime formation with NO**

substituent: molecule, product, reaction enthalpy (kJ/mol)
trifluoromethyl: CC(=O)NCC(=O)CC(F)(F)F, CC(=O)NCC(CC(F)(F)F)=NO + O, -53
methoxycarbonyl: COC(=O)CC(=O)CNC(C)=O, COC(=O)CC(CNC(C)=O)=NO + O, -52
methylsulfonyl: CC(=O)NCC(=O)CS(C)(=O)=O, CC(=O)NCC(CS(C)(=O)=O)=NO + O, -51
chloro: CC(=O)NCC(=O)CCl, CC(=O)NCC(CCl)=NO + O, -51
hydroxy: CC(=O)NCC(=O)CO, CC(=O)NCC(CO)=NO + O, -44
amino: CC(=O)NCC(=O)CN, CC(=O)NCC(CN)=NO + O, -43
vinyl: C=CCC(=O)CNC(C)=O, C=CCC(CNC(C)=O)=NO + O, -43
ethynyl: C#CCC(=O)CNC(C)=O, C#CCC(CNC(C)=O)=NO + O, -42
isopropyl: CC(=O)NCC(=O)CC(C)C, CC(=O)NCC(CC(C)C)=NO + O, -42
cyclopropyl: CC(=O)NCC(=O)CC1CC1, CC(=O)NCC(CC1CC1)=NO + O, -41
ethyl: CCCC(=O)CNC(C)=O, CCCC(CNC(C)=O)=NO + O, -39
methyl: CCC(=O)CNC(C)=O, CCC(CNC(C)=O)=NO + O, -38